Proton affinities (computed, gas phase, 298.15 K, machine-learned potential, ±0.02 eV):

O=C(O)CCSCBr:

| ion formed | atom | proton affinity (eV) |
| --- | --- | --- |
| OC(=[OH+])CCSCBr | O | 8.694 |
| O=C(O)CC[SH+]CBr | S | 8.567 |
| O=C([OH2+])CCSCBr | O | 7.902 |

O=C(O)CCSCCCO:

| ion formed | atom | proton affinity (eV) |
| --- | --- | --- |
| O=C(O)CCSCCC[OH2+] | O | 9.326 |
| OCCCSCCC(O)=[OH+] | O | 9.211 |
| O=C(O)CC[SH+]CCCO | S | 8.971 |

O=C(O)CCSCc1cccs1:

| ion formed | atom | proton affinity (eV) |
| --- | --- | --- |
| O=C(O)CC[SH+]Cc1cccs1 | S | 8.944 |
| OC(=[OH+])CCSCc1cccs1 | O | 8.878 |

O=C(O)CSCC(=O)O:

| ion formed | atom | proton affinity (eV) |
| --- | --- | --- |
| O=C(O)CSCC(O)=[OH+] | O | 9.013 |
| O=C(O)C[SH+]CC(=O)O | S | 8.438 |

O=C(O)CSCCc1ccccc1:

| ion formed | atom | proton affinity (eV) |
| --- | --- | --- |
| O=C(O)C[SH+]CCc1ccccc1 | S | 8.856 |
| OC(=[OH+])CSCCc1ccccc1 | O | 8.810 |
| O=C([OH2+])CSCCc1ccccc1 | O | 8.234 |

O=C(O)CSCCl:

| ion formed | atom | proton affinity (eV) |
| --- | --- | --- |
| OC(=[OH+])CSCCl | O | 8.442 |
| O=C(O)C[SH+]CCl | S | 8.221 |
| O=C([OH2+])CSCCl | O | 7.600 |